**Reaction thermochemistry (computed, gas phase, 298.15 K, ±2 kJ/mol)**

reaction: type | heat of reaction (kJ/mol)
NC1CCN=N1 + chlorine, ClCl → NC1CC(Cl)N=N1 + hydrogen chloride, Cl: chlorination of a saturated carbon | -119
NCC1CCN=N1 + chlorine, ClCl → NC(Cl)C1CCN=N1 + hydrogen chloride, Cl: chlorination of a saturated carbon | -146